**Vibrations of COCC/C=C/c1ccncc1, C10H13NO, computed (gas phase, harmonic)**

Harmonic vibrations (cm^-1): 10, 45, 78, 87, 113, 156, 218, 242, 288, 310, 366, 384, 426, 505, 569, 611, 678, 747, 806, 814, 867, 878, 883, 923, 977, 999, 1003, 1008, 1039, 1089, 1094, 1107, 1126, 1173, 1187, 1204, 1231, 1246, 1254, 1266, 1279, 1324, 1344, 1363, 1388, 1418, 1445, 1475, 1482, 1500, 1513, 1530, 1532, 1601, 1645, 1708, 2978, 2996, 3014, 3039, 3052, 3090, 3138, 3142, 3170, 3172, 3175, 3190, 3204
Zero-point energy: 132.8 kcal/mol
Entropy at 298.15 K (vibrations below 60 cm^-1 counted as 60): 456.4 J/(mol K)
Rotational constants (GHz): 2.483, 0.339, 0.311